Conformers (calculated, isolated molecules, atoms numbered as in the SMILES, hydrogens last, ±0.1 kcal/mol)

Br[C@H](C[C@@H]1CO1)c1cccs1

conformer: shape | relative energy (kcal/mol)
1: Br1-C2-C3-C4 65°; C2-C3-C4-C5 138°; Br1-C2-C7-C8 -102° | 0.00
2: Br1-C2-C3-C4 64°; C2-C3-C4-C5 135°; Br1-C2-C7-C8 75° | 0.68
3: Br1-C2-C3-C4 62°; C2-C3-C4-C5 -102°; Br1-C2-C7-C8 -103° | 0.86
4: Br1-C2-C3-C4 176°; C2-C3-C4-C5 -88°; Br1-C2-C7-C8 -109° | 0.88
5: Br1-C2-C3-C4 171°; C2-C3-C4-C5 153°; Br1-C2-C7-C8 -111° | 1.67

CCc1cc(C(N)=O)[nH]n1

1: C1-C2-C3-C4 -89°; C4-C5-C6-N7 0°; C5-C6-N7-H17 -179° | 0.00
2: C1-C2-C3-C4 -66°; C4-C5-C6-N7 -159°; C5-C6-N7-H17 32° | 3.89
3: C1-C2-C3-C4 -87°; C4-C5-C6-N7 159°; C5-C6-N7-H17 -173° | 3.92

CC(=O)O[C@H]1CCCN(C)[C@H]1[N+](=O)[O-]

1: C1-C2-O4-C5 175°; C2-O4-C5-C6 163°; N9-C11-N12-O13 -139°; O4 on C5 equatorial; C10 on N9 equatorial; N12 on C11 axial | 0.00
2: C1-C2-O4-C5 -179°; C2-O4-C5-C6 84°; N9-C11-N12-O13 58°; O4 on C5 equatorial; C10 on N9 equatorial; N12 on C11 axial | 1.28
3: C1-C2-O4-C5 178°; C2-O4-C5-C6 86°; N9-C11-N12-O13 -164°; O4 on C5 axial; C10 on N9 equatorial; N12 on C11 equatorial | 6.07
4: C1-C2-O4-C5 174°; C2-O4-C5-C6 143°; N9-C11-N12-O13 -142°; O4 on C5 axial; C10 on N9 equatorial; N12 on C11 equatorial | 6.52

CCO/C(=C/NC(C)=O)c1c(Cl)cnc([Si](C)(C)C)c1NCCO

1: C1-C2-O3-C4 179°; C2-O3-C4-C5 2°; C4-C5-N6-C7 -177°; C5-N6-C7-C8 -179°; O3-C4-C10-C11 114° | 0.00
2: C1-C2-O3-C4 179°; C2-O3-C4-C5 2°; C4-C5-N6-C7 178°; C5-N6-C7-C8 -175°; O3-C4-C10-C11 115° | 0.01
3: C1-C2-O3-C4 177°; C2-O3-C4-C5 2°; C4-C5-N6-C7 179°; C5-N6-C7-C8 180°; O3-C4-C10-C11 -112° | 2.60
4: C1-C2-O3-C4 -176°; C2-O3-C4-C5 -9°; C4-C5-N6-C7 -167°; C5-N6-C7-C8 1°; O3-C4-C10-C11 -79° | 3.27
5: C1-C2-O3-C4 79°; C2-O3-C4-C5 0°; C4-C5-N6-C7 177°; C5-N6-C7-C8 175°; O3-C4-C10-C11 -117° | 3.39

CCO/C(=C\NC(C)=O)c1c(Cl)cnc([Si](C)(C)C)c1NCCO

1: C1-C2-O3-C4 179°; C2-O3-C4-C5 -130°; C4-C5-N6-C7 -176°; C5-N6-C7-C8 176°; O3-C4-C10-C11 -121° | 0.00
2: C1-C2-O3-C4 -177°; C2-O3-C4-C5 145°; C4-C5-N6-C7 -175°; C5-N6-C7-C8 -177°; O3-C4-C10-C11 -57° | 1.51
3: C1-C2-O3-C4 -112°; C2-O3-C4-C5 146°; C4-C5-N6-C7 -165°; C5-N6-C7-C8 -179°; O3-C4-C10-C11 -53° | 2.63
4: C1-C2-O3-C4 -72°; C2-O3-C4-C5 -97°; C4-C5-N6-C7 175°; C5-N6-C7-C8 -2°; O3-C4-C10-C11 -131° | 2.78
5: C1-C2-O3-C4 172°; C2-O3-C4-C5 -130°; C4-C5-N6-C7 178°; C5-N6-C7-C8 1°; O3-C4-C10-C11 -112° | 3.76

COS(=O)(=O)c1cccc([C@H]2CO2)c1

1: C1-O2-S3-O4 40°; O2-S3-C6-C7 -74°; C9-C10-C11-C12 -50° | 0.00
2: C1-O2-S3-O4 171°; O2-S3-C6-C7 101°; C9-C10-C11-C12 -51° | 0.11
3: C1-O2-S3-O4 -65°; O2-S3-C6-C7 -89°; C9-C10-C11-C12 -49° | 1.04
4: C1-O2-S3-O4 -65°; O2-S3-C6-C7 82°; C9-C10-C11-C12 -53° | 1.14